**Proton affinities, computed (isolated molecules, 298.15 K, machine-learned potential, ±1.9 kJ/mol)**

Cc1ccc(C#N)s1:

ion formed	atom	proton affinity (kJ/mol)
Cc1ccc(C#[NH+])s1	N	824

Cc1ccc(C(N)=O)s1:

ion formed	atom	proton affinity (kJ/mol)
Cc1ccc(C(N)=[OH+])s1	O	900

Cc1ccc(N)s1:

ion formed	atom	proton affinity (kJ/mol)
Cc1ccc([NH3+])s1	N	874

Cc1ccc(O)s1:

ion formed	atom	proton affinity (kJ/mol)
Cc1ccc([OH2+])s1	O	732